## Tautomeric equilibria (computed, gas phase, 298.15 K, machine-learned potential, ±0.4 kcal/mol)

tautomer A: tautomer B, ΔH (A to B) (kcal/mol), ΔG (A to B) (kcal/mol)
- N=c1cc[nH]c(C=O)n1: Nc1ccnc(C=O)n1, -13.0, -13.2
- N=c1ccnc(C=O)[nH]1: Nc1ccnc(C=O)n1, -9.1, -9.6
- N=c1ccnc(CO)[nH]1: Nc1ccnc(CO)n1, -13.7, -13.7
- N=c1cc[nH]c(CO)n1: Nc1ccnc(CO)n1, -17.6, -17.0